Relaxed molecules: computed positions (Å); atoms in the order of the SMILES, hydrogens last

NC(=O)C/C(O)=C/C(F)(F)F:

Bonds of each atom but hydrogen, with their lengths:
N1: C2 1.347, H12 1.004, H13 1.001
C2: N1 1.347, O3 1.225, C4 1.515
O3: C2 1.225
C4: C2 1.515, C5 1.506, H14 1.087, H15 1.092
C5: C4 1.506, O6 1.339, C7 1.338
O6: C5 1.339, H16 0.977
C7: C5 1.338, C8 1.488, H17 1.076
C8: C7 1.488, F9 1.342, F10 1.339, F11 1.340
F9: C8 1.342
F10: C8 1.339
F11: C8 1.340

Double bonds: C2=O3, C5=C7

N1: at (2.563, 0.081, -1.655)
C2: at (1.441, 0.711, -1.258)
O3: at (1.411, 1.915, -1.035)
C4: at (0.192, -0.137, -1.134)
C5: at (-0.560, 0.156, 0.137)
O6: at (-0.761, 1.446, 0.435)
C7: at (-1.055, -0.828, 0.897)
C8: at (-1.842, -0.576, 2.134)
F9: at (-2.166, -1.742, 2.715)
F10: at (-1.173, 0.140, 3.046)
F11: at (-2.990, 0.075, 1.904)
H12: at (3.404, 0.620, -1.758)
H13: at (2.590, -0.909, -1.799)
H14: at (0.411, -1.200, -1.200)
H15: at (-0.442, 0.135, -1.981)
H16: at (-0.107, 1.971, -0.067)
H17: at (-0.915, -1.858, 0.619)

CS(=O)(=O)N[C@@H](C(=O)O)c1cccs1:

Bonds of each atom but hydrogen, with their lengths:
C1: S2 1.756, H15 1.085, H16 1.086, H17 1.088
S2: C1 1.756, O3 1.430, O4 1.428, N5 1.655
O3: S2 1.430
O4: S2 1.428
N5: S2 1.655, C6 1.458, H18 1.011
C6: N5 1.458, C7 1.522, C10 1.498, H19 1.092
C7: C6 1.522, O8 1.201, O9 1.339
O8: C7 1.201
O9: C7 1.339, H20 0.966
C10: C6 1.498, C11 1.366, S14 1.722
C11: C10 1.366, C12 1.420, H21 1.081
C12: C11 1.420, C13 1.364, H22 1.079
C13: C12 1.364, S14 1.712, H23 1.076
S14: C10 1.722, C13 1.712

Double bonds: S2=O3, S2=O4, C7=O8
Aromatic bonds: C10:C11, C10:S14, C11:C12, C12:C13, C13:S14

C1: at (-2.998, -0.494, 1.750)
S2: at (-2.024, -1.520, 0.709)
O3: at (-2.538, -1.427, -0.622)
O4: at (-1.859, -2.782, 1.357)
N5: at (-0.542, -0.784, 0.717)
C6: at (-0.060, -0.188, -0.523)
C7: at (-0.889, 1.040, -0.872)
O8: at (-1.561, 1.675, -0.106)
O9: at (-0.737, 1.348, -2.166)
C10: at (1.378, 0.201, -0.366)
C11: at (2.412, -0.123, -1.198)
C12: at (3.647, 0.442, -0.783)
C13: at (3.518, 1.182, 0.356)
S14: at (1.906, 1.203, 0.931)
H15: at (-2.997, 0.508, 1.335)
H16: at (-2.566, -0.511, 2.746)
H17: at (-3.997, -0.925, 1.756)
H18: at (0.139, -1.390, 1.155)
H19: at (-0.134, -0.871, -1.372)
H20: at (-1.255, 2.148, -2.325)
H21: at (2.285, -0.743, -2.074)
H22: at (4.583, 0.300, -1.300)
H23: at (4.285, 1.711, 0.895)

CO/C(CC(C)C)=N\CC(F)(F)F:

Bonds of each atom but hydrogen, with their lengths:
C1: O2 1.424, H14 1.088, H15 1.084, H16 1.089
O2: C1 1.424, C3 1.362
C3: O2 1.362, C4 1.498, N8 1.267
C4: C3 1.498, C5 1.538, H17 1.089, H18 1.091
C5: C4 1.538, C6 1.522, C7 1.522, H19 1.094
C6: C5 1.522, H20 1.092, H21 1.090, H22 1.089
C7: C5 1.522, H23 1.090, H24 1.091, H25 1.092
N8: C3 1.267, C9 1.446
C9: N8 1.446, C10 1.507, H26 1.091, H27 1.091
C10: C9 1.507, F11 1.335, F12 1.343, F13 1.334
F11: C10 1.335
F12: C10 1.343
F13: C10 1.334

Double bond: C3=N8

C1: at (0.920, -1.940, 1.657)
O2: at (-0.294, -1.400, 1.146)
C3: at (-0.328, -0.107, 0.719)
C4: at (0.957, 0.618, 0.461)
C5: at (1.589, 0.241, -0.890)
C6: at (0.752, 0.764, -2.049)
C7: at (3.009, 0.784, -0.955)
N8: at (-1.443, 0.443, 0.473)
C9: at (-2.624, -0.361, 0.693)
C10: at (-3.842, 0.420, 0.273)
F11: at (-3.813, 0.742, -1.022)
F12: at (-4.949, -0.313, 0.476)
F13: at (-3.985, 1.551, 0.966)
H14: at (1.717, -1.918, 0.916)
H15: at (0.695, -2.970, 1.910)
H16: at (1.237, -1.410, 2.554)
H17: at (0.727, 1.682, 0.464)
H18: at (1.670, 0.432, 1.266)
H19: at (1.631, -0.850, -0.964)
H20: at (0.748, 1.856, -2.047)
H21: at (1.164, 0.428, -3.000)
H22: at (-0.283, 0.433, -1.982)
H23: at (3.636, 0.364, -0.169)
H24: at (3.469, 0.555, -1.917)
H25: at (3.004, 1.870, -0.839)
H26: at (-2.615, -1.286, 0.115)
H27: at (-2.751, -0.626, 1.744)